Reaction thermochemistry, computed (isolated molecules, 298.15 K, ±2 to 5 kJ/mol)

reaction: type; heat of reaction (kJ/mol)
CS(=O)(=O)COCO + ClCl ⇌ CS(=O)(=O)COC(O)Cl + Cl: chlorination of a saturated carbon; -124
CS(=O)(=O)COCO + ClCl ⇌ CS(=O)(=O)C(Cl)OCO + Cl: chlorination of a saturated carbon; -111
CS(=O)(=O)COCO ⇌ CS(=O)(=O)COC=O + [H][H]: loss of hydrogen from the alcohol; 38
C#CCOc1nncs1 + ClCl ⇌ C#CCOc1nnc(Cl)s1 + Cl: chlorination of the aromatic ring; -107
C#CCOc1nncs1 + [H][H] ⇌ C=CCOc1nncs1: hydrogenation of the C#C bond to C=C; -182
C#CCOc1nncs1 + O[N+](=O)[O-] ⇌ C#CCOc1nnc([N+](=O)[O-])s1 + O: nitration of the aromatic ring with nitric acid; -88
C#CCOc1nncs1 + C ⇌ C#CC + COc1nncs1: exchange of groups with methane; 0
CC(=O)CC(O)(O)COc1ccccc1 + ClCl ⇌ CC(=O)CC(O)(O)COc1ccccc1Cl + Cl: chlorination of the aromatic ring; -118
CC(=O)CC(O)(O)COc1ccccc1 ⇌ CC(=O)C=C(O)COc1ccccc1 + O: loss of water; 25
CC(=O)CC(O)(O)COc1ccccc1 + C#N ⇌ CC(O)(C#N)CC(O)(O)COc1ccccc1: addition of hydrogen cyanide to the carbonyl group; -45
CC(=O)CC(O)(O)COc1ccccc1 + C ⇌ CCC(C)=O + OC(O)COc1ccccc1: exchange of groups with methane; 40
CC(=O)NC1(O)CS1 + O ⇌ CC(=O)O + NC1(O)CS1: hydrolysis of the C(=O)-N bond; 16
CC(=O)NC1(O)CS1 + C ⇌ CC + O=CNC1(O)CS1: exchange of groups with methane; 41
CC(=O)NC1(O)CS1 + ClCl ⇌ CC(=O)NC1(O)SC1Cl + Cl: chlorination of a saturated carbon; -121
CC(=O)NC1(O)CS1 + OO ⇌ CC(=O)NC1(O)CS1=O + O: oxidation of the sulfur atom with hydrogen peroxide; -213
O=COCCCC(=O)O + CO ⇌ COC(=O)CCCOC=O + O: esterification with methanol; -22
O=COCCCC(=O)O + C ⇌ CCCC(=O)O + COC=O: exchange of groups with methane; 22
O=COCCCC(=O)O + OO ⇌ O=C(O)CCCOC(=O)O + O: oxidation of the C(=O)-H group with hydrogen peroxide; -339
O=COCCCC(=O)O + O ⇌ O=C(O)CCCO + O=CO: hydrolysis of the C(=O)-O bond; 16
Nc1ccc(C2CCC(CCl)C2=O)cc1 + O[N+](=O)[O-] ⇌ Nc1ccc(C2CCC(CCl)C2=O)c([N+](=O)[O-])c1 + O: nitration of the aromatic ring with nitric acid; -124
Nc1ccc(C2CCC(CCl)C2=O)cc1 + O[N+](=O)[O-] ⇌ Nc1ccc(C2CCC(CCl)C2=O)cc1[N+](=O)[O-] + O: nitration of the aromatic ring with nitric acid; -138
Nc1ccc(C2CCC(CCl)C2=O)cc1 + ClCl ⇌ Nc1ccc(C2CCC(Cl)(CCl)C2=O)cc1 + Cl: chlorination of a saturated carbon; -127
Nc1ccc(C2CCC(CCl)C2=O)cc1 + O ⇌ Nc1ccc(C2CCC(CO)C2=O)cc1 + Cl: exchange of chlorine for hydroxyl; 17
O=C(O)C(CO)c1ccco1 ⇌ O=CC(C(=O)O)c1ccco1 + [H][H]: loss of hydrogen from the alcohol; 87
O=C(O)C(CO)c1ccco1 + ClCl ⇌ O=C(O)C(CO)c1occc1Cl + Cl: chlorination of the aromatic ring; -113
O=C(O)C(CO)c1ccco1 + CO ⇌ COC(=O)C(CO)c1ccco1 + O: esterification with methanol; -29
O=C(O)C(CO)c1ccco1 + C ⇌ CCO + O=C(O)Cc1ccco1: exchange of groups with methane; 17
C=CC1CCCC(O)(F)CC1 + O ⇌ CC(O)C1CCCC(O)(F)CC1: addition of water to the C=C bond; -48
C=CC1CCCC(O)(F)CC1 + Cl ⇌ CC(Cl)C1CCCC(O)(F)CC1: addition of hydrogen chloride to the C=C bond; -72
C=CC1CCCC(O)(F)CC1 ⇌ C=CC1CCC=C(F)CC1 + O: loss of water; 81
C=CC1CCCC(O)(F)CC1 ⇌ C=CC1CC=C(F)CCC1 + O: loss of water; 82
CC(=O)NCOS(C)(=O)=O + ClCl ⇌ CS(=O)(=O)OCNC(=O)CCl + Cl: chlorination of a saturated carbon; -108
CC(=O)NCOS(C)(=O)=O + ClCl ⇌ CC(=O)NC(Cl)OS(C)(=O)=O + Cl: chlorination of a saturated carbon; -115
CC(=O)NCOS(C)(=O)=O + C ⇌ CC + CS(=O)(=O)OCNC=O: exchange of groups with methane; 40
O=Cc1ccncc1S + [H][H] ⇌ OCc1ccncc1S: hydrogenation of the C=O bond; -69
O=Cc1ccncc1S + OO ⇌ O=C(O)c1ccncc1S + O: oxidation of the C(=O)-H group with hydrogen peroxide; -361
O=Cc1ccncc1S + C#N ⇌ N#CC(O)c1ccncc1S: addition of hydrogen cyanide to the carbonyl group; -42
O=Cc1ccncc1S + O[N+](=O)[O-] ⇌ O=Cc1cc([N+](=O)[O-])ncc1S + O: nitration of the aromatic ring with nitric acid; -116
Cc1cc(SCO)c(C(C)Cc2cnc(Cl)[nH]2)c(C(=O)O)c1 ⇌ Cc1cc(SC=O)c(C(C)Cc2cnc(Cl)[nH]2)c(C(=O)O)c1 + [H][H]: loss of hydrogen from the alcohol; 39
Cc1cc(SCO)c(C(C)Cc2cnc(Cl)[nH]2)c(C(=O)O)c1 + C ⇌ CCCc1cnc(Cl)[nH]1 + Cc1cc(SCO)c(C)c(C(=O)O)c1: exchange of groups with methane; 12
Cc1cc(SCO)c(C(C)Cc2cnc(Cl)[nH]2)c(C(=O)O)c1 + O[N+](=O)[O-] ⇌ Cc1cc(SCO)c(C(C)Cc2[nH]c(Cl)nc2[N+](=O)[O-])c(C(=O)O)c1 + O: nitration of the aromatic ring with nitric acid; -137
Cc1cc(SCO)c(C(C)Cc2cnc(Cl)[nH]2)c(C(=O)O)c1 + CN ⇌ CNC(=O)c1cc(C)cc(SCO)c1C(C)Cc1cnc(Cl)[nH]1 + O: condensation of the acid with methylamine; -45